Conformers of CC/C=C/C=N\[S@@](C)=O, computed (gas phase, atoms numbered as in the SMILES, hydrogens last, from a machine-learned potential, ±0.1 kcal/mol)

{"conformer": "1", "shape": "C1-C2-C3-C4 1°; C3-C4-C5-N6 -178°; C5-N6-S7-C8 -132°", "relative_energy_kcal_per_mol": 0.00}
{"conformer": "2", "shape": "C1-C2-C3-C4 121°; C3-C4-C5-N6 -178°; C5-N6-S7-C8 -132°", "relative_energy_kcal_per_mol": 0.23}
{"conformer": "3", "shape": "C1-C2-C3-C4 117°; C3-C4-C5-N6 -180°; C5-N6-S7-C8 -131°", "relative_energy_kcal_per_mol": 0.24}
{"conformer": "4", "shape": "C1-C2-C3-C4 2°; C3-C4-C5-N6 -176°; C5-N6-S7-C8 101°", "relative_energy_kcal_per_mol": 4.22}
{"conformer": "5", "shape": "C1-C2-C3-C4 122°; C3-C4-C5-N6 -176°; C5-N6-S7-C8 104°", "relative_energy_kcal_per_mol": 4.38}